Calculated reaction enthalpies from bond strengths (gas phase, 298.15 K, bond dissociation enthalpies in kcal/mol, ±0.6 kcal/mol)

CC(C)(C)c1cccc(C(=O)CBr)c1 + CCl -> Cc1cccc(C(=O)CBr)c1 + CC(C)(C)Cl
Broken: C-C in CC(C)(C)c1cccc(C(=O)CBr)c1 99.2, C-Cl in CCl 83.6
Formed: C-C in Cc1cccc(C(=O)CBr)c1 103.6, C-Cl in CC(C)(C)Cl 85.4
ΔH = 182.8 - 189.0 = -6.2 kcal/mol